## Calculated electron affinities of radicals (isolated molecules, 298.15 K, from a machine-learned potential, ±2 kJ/mol)

radical	anion	electron affinity (kJ/mol)
CC[C]1CC(OC(C)=O)OC1=O	CC[C-]1CC(OC(C)=O)OC1=O	188
[CH2]C(=O)OC1CC(CC)C(=O)O1	[CH2-]C(=O)OC1CC(CC)C(=O)O1	219
CCC1C[C](S(C)(=O)=O)C(=O)O1	CCC1C[C-](S(C)(=O)=O)C(=O)O1	288
[CH2]S(=O)(=O)C1CC(CC)OC1=O	[CH2-]S(=O)(=O)C1CC(CC)OC1=O	254
CC[C]1CC(S(C)(=O)=O)OC1=O	CC[C-]1CC(S(C)(=O)=O)OC1=O	218
CCC1C[C](S(C)(=O)=O)OC1=O	CCC1C[C-](S(C)(=O)=O)OC1=O	213
[CH2]S(=O)(=O)C1CC(CC)C(=O)O1	[CH2-]S(=O)(=O)C1CC(CC)C(=O)O1	260
CC[C]1CC(S)OC1=O	CC[C-]1CC(S)OC1=O	179
CCC1CC([S])OC1=O	CCC1CC([S-])OC1=O	270
CC[C]1CC(SC)OC1=O	CC[C-]1CC(SC)OC1=O	174